Calculated bonds broken and formed (isolated molecules, 298.15 K, bond dissociation enthalpies in kJ/mol, from a machine-learned potential, ±3 kJ/mol)

NC(Cc1ccccc1)C(=O)NCF + Br -> FCBr + NC(=O)C(N)Cc1ccccc1: ΔH 27.9 kJ/mol
  broken: C-N in NC(Cc1ccccc1)C(=O)NCF 436.4, Br-H in Br 364.7
  formed: C-Br in FCBr 291.9, N-H in NC(=O)C(N)Cc1ccccc1 481.3

NC(Cc1ccccc1)C(=O)NCc1ccco1 + F -> NF + O=C(CCc1ccccc1)NCc1ccco1: ΔH 227.7 kJ/mol
  broken: N-C in NC(Cc1ccccc1)C(=O)NCc1ccco1 353.9, F-H in F 570.3
  formed: N-F in NF 291.8, C-H in O=C(CCc1ccccc1)NCc1ccco1 404.7

NC(Cl)C(=O)NCBr + OO -> O=C(NCBr)C(O)Cl + NO: ΔH -91.8 kJ/mol
  broken: C-N in NC(Cl)C(=O)NCBr 344.7, O-O in OO 209.5
  formed: C-O in O=C(NCBr)C(O)Cl 380.1, N-O in NO 265.9